Computed bond lengths and angles (gas phase, atoms numbered as in the SMILES, hydrogens last):

C#C[C@H]1CCCNC[C@H]2CCC[C@H](CCC(F)F)C[C@H]21

bond	length (Å)
C1#C2	1.207
C2-C3	1.469
C3-C4	1.546
C4-C5	1.526
C5-C6	1.528
C6-N7	1.463
N7-C8	1.458
C8-C9	1.527
C9-C10	1.535
C10-C11	1.527
C11-C12	1.529
C12-C13	1.530
C13-C14	1.532
C14-C15	1.527
C15-C16	1.502
C16-F17	1.362
C16-F18	1.364
C13-C19	1.539
C19-C20	1.528
C20-C3	1.564
C20-C9	1.539
C1-H21	1.061
C3-H22	1.096
C4-H23	1.087
C4-H24	1.090
C5-H25	1.092
C5-H26	1.094
C6-H27	1.091
C6-H28	1.093
N7-H29	1.009
C8-H30	1.090
C8-H31	1.101
C9-H32	1.094
C10-H33	1.094
C10-H34	1.093
C11-H35	1.092
C11-H36	1.094
C12-H37	1.093
C12-H38	1.094
C13-H39	1.095
C14-H40	1.091
C14-H41	1.093
C15-H42	1.091
C15-H43	1.090
C16-H44	1.090
C19-H45	1.090
C19-H46	1.095
C20-H47	1.094

angle	value (degrees)
C1-C2-C3	178.7
C2-C3-C4	108.6
C2-C3-C20	107.6
C4-C3-C20	118.6
C3-C4-C5	116.8
C4-C5-C6	115.3
C5-C6-N7	112.0
C6-N7-C8	114.4
N7-C8-C9	112.8
C8-C9-C10	110.9
C8-C9-C20	116.4
C10-C9-C20	111.1
C9-C10-C11	117.5
C10-C11-C12	116.3

C#C[C@H]1CCCNC[C@H]2CCC[C@@H](CCC(F)F)C[C@@H]21

bond	length (Å)
C1#C2	1.207
C2-C3	1.467
C3-C4	1.541
C4-C5	1.527
C5-C6	1.526
C6-N7	1.459
N7-C8	1.452
C8-C9	1.537
C9-C10	1.531
C10-C11	1.533
C11-C12	1.525
C12-C13	1.531
C13-C14	1.529
C14-C15	1.523
C15-C16	1.501
C16-F17	1.361
C16-F18	1.363
C13-C19	1.539
C19-C20	1.533
C20-C3	1.553
C20-C9	1.552
C1-H21	1.062
C3-H22	1.093
C4-H23	1.092
C4-H24	1.091
C5-H25	1.092
C5-H26	1.093
C6-H27	1.091
C6-H28	1.099
N7-H29	1.008
C8-H30	1.094
C8-H31	1.101
C9-H32	1.093
C10-H33	1.093
C10-H34	1.091
C11-H35	1.092
C11-H36	1.092
C12-H37	1.092
C12-H38	1.093
C13-H39	1.096
C14-H40	1.092
C14-H41	1.095
C15-H42	1.092
C15-H43	1.090
C16-H44	1.090
C19-H45	1.092
C19-H46	1.093
C20-H47	1.091

angle	value (degrees)
C1-C2-C3	178.8
C2-C3-C4	109.5
C2-C3-C20	109.1
C4-C3-C20	118.3
C3-C4-C5	117.8
C4-C5-C6	116.4
C5-C6-N7	113.9
C6-N7-C8	116.0
N7-C8-C9	114.7
C8-C9-C10	106.7
C8-C9-C20	110.3
C10-C9-C20	115.0
C9-C10-C11	115.2
C10-C11-C12	114.6

C#C[C@H]1CCCNC[C@@H]2CCC[C@H](CCC(F)F)C[C@H]21

bond	length (Å)
C1#C2	1.207
C2-C3	1.465
C3-C4	1.552
C4-C5	1.528
C5-C6	1.525
C6-N7	1.455
N7-C8	1.460
C8-C9	1.526
C9-C10	1.532
C10-C11	1.529
C11-C12	1.528
C12-C13	1.533
C13-C14	1.529
C14-C15	1.523
C15-C16	1.501
C16-F17	1.361
C16-F18	1.363
C13-C19	1.531
C19-C20	1.544
C20-C3	1.554
C20-C9	1.540
C1-H21	1.062
C3-H22	1.094
C4-H23	1.091
C4-H24	1.092
C5-H25	1.091
C5-H26	1.091
C6-H27	1.092
C6-H28	1.100
N7-H29	1.009
C8-H30	1.096
C8-H31	1.088
C9-H32	1.096
C10-H33	1.096
C10-H34	1.094
C11-H35	1.094
C11-H36	1.092
C12-H37	1.096
C12-H38	1.091
C13-H39	1.096
C14-H40	1.092
C14-H41	1.096
C15-H42	1.092
C15-H43	1.090
C16-H44	1.090
C19-H45	1.093
C19-H46	1.091
C20-H47	1.093

angle	value (degrees)
C1-C2-C3	179.4
C2-C3-C4	112.3
C2-C3-C20	111.9
C4-C3-C20	118.5
C3-C4-C5	119.5
C4-C5-C6	114.6
C5-C6-N7	111.4
C6-N7-C8	114.1
N7-C8-C9	111.4
C8-C9-C10	108.3
C8-C9-C20	113.2
C10-C9-C20	112.5
C9-C10-C11	118.7
C10-C11-C12	113.8